Reaction energies (calculated, isolated molecules, 298.15 K, ±4 kJ/mol)

reaction: type | reaction enthalpy (kJ/mol) | Gibbs energy of reaction (kJ/mol)
C=Cc1cncc(C(O)(O)Cc2ccccc2)c1 → C=Cc1cncc(C(=O)Cc2ccccc2)c1 + O: reverse of the hydration of the carbonyl group | 22.6 | -26.0
O=C(Cc1ccccc1)c1cncc(C(Br)CBr)c1 → C=Cc1cncc(C(=O)Cc2ccccc2)c1 + BrBr: reverse of the addition of bromine to the C=C bond | 106.7 | 55.5
C=Cc1cc(C(=O)Cc2ccccc2)cnc1Cl + Cl → C=Cc1cncc(C(=O)Cc2ccccc2)c1 + ClCl: reverse of the chlorination of the aromatic ring | 126.1 | 122.5
O=C(Cc1ccccc1)c1cncc(CCBr)c1 → C=Cc1cncc(C(=O)Cc2ccccc2)c1 + Br: reverse of the addition of hydrogen bromide to the C=C bond | 62.1 | 16.1
CN=C1CCC(F)CC1N(C)C + O → CN(C)C1CC(F)CCC1=O + CN: reverse of the imine formation with methylamine | 6.2 | 2.0
CN(C)C1CC(F)CCC1O → CN(C)C1CC(F)CCC1=O + [H][H]: reverse of the hydrogenation of the C=O bond | 78.1 | 39.7
CN(C)C1CC(F)CCC1(O)C#N → CN(C)C1CC(F)CCC1=O + C#N: reverse of the addition of hydrogen cyanide to the carbonyl group | 68.3 | 18.5
CN(C)C1CC(F)CC(Cl)C1=O + Cl → CN(C)C1CC(F)CCC1=O + ClCl: reverse of the chlorination of a saturated carbon | 112.3 | 110.5
O=Cc1cccc(NCC(F)(F)F)c1 + [H][H] → OCc1cccc(NCC(F)(F)F)c1: reverse of the loss of hydrogen from the alcohol | -57.5 | -22.7
OCc1ccc(Cl)c(NCC(F)(F)F)c1 + Cl → OCc1cccc(NCC(F)(F)F)c1 + ClCl: reverse of the chlorination of the aromatic ring | 127.5 | 124.4
O=[N+]([O-])c1ccc(NCC(F)(F)F)cc1CO + O → OCc1cccc(NCC(F)(F)F)c1 + O[N+](=O)[O-]: reverse of the nitration of the aromatic ring with nitric acid | 130.2 | 120.1
CCNc1cccc(CO)c1 + FC(F)F → OCc1cccc(NCC(F)(F)F)c1 + C: reverse of the exchange of groups with methane | -28.6 | -19.2
O=[N+]([O-])c1cc(F)cc2[nH]c(-c3ccccc3)nc12 + O → Fc1ccc2nc(-c3ccccc3)[nH]c2c1 + O[N+](=O)[O-]: reverse of the nitration of the aromatic ring with nitric acid | 104.3 | 98.4
Fc1cc(Cl)c2nc(-c3ccccc3)[nH]c2c1 + Cl → Fc1ccc2nc(-c3ccccc3)[nH]c2c1 + ClCl: reverse of the chlorination of the aromatic ring | 116.2 | 113.9
O=[N+]([O-])c1c(F)ccc2nc(-c3ccccc3)[nH]c12 + O → Fc1ccc2nc(-c3ccccc3)[nH]c2c1 + O[N+](=O)[O-]: reverse of the nitration of the aromatic ring with nitric acid | 111.9 | 104.6
Fc1ccc2nc(-c3cccc(Cl)c3)[nH]c2c1 + Cl → Fc1ccc2nc(-c3ccccc3)[nH]c2c1 + ClCl: reverse of the chlorination of the aromatic ring | 121.5 | 119.0